Computed positions (nm), a relaxed molecule. Atoms in the order of the SMILES, hydrogens last

27
C12H14O
C 0.3624 -0.0365 -0.0103
C 0.2855 -0.0681 -0.1146
O 0.1592 -0.1167 -0.1130
C 0.1025 -0.1359 0.0162
C -0.0391 -0.1810 -0.0014
C -0.0834 -0.2918 0.0579
C -0.1274 -0.0922 -0.0850
C -0.1342 0.0481 -0.0299
C -0.2150 0.0764 0.0803
C -0.2187 0.2043 0.1346
C -0.1411 0.3057 0.0795
C -0.0601 0.2786 -0.0301
C -0.0569 0.1504 -0.0844
H 0.3309 -0.0467 0.0922
H 0.4614 0.0013 -0.0296
H 0.3201 -0.0570 -0.2164
H 0.1056 -0.0409 0.0706
H 0.1606 -0.2100 0.0716
H -0.1867 -0.3227 0.0491
H -0.0175 -0.3544 0.1165
H -0.0877 -0.0887 -0.1866
H -0.2273 -0.1357 -0.0897
H -0.2749 -0.0025 0.1238
H -0.2822 0.2248 0.2197
H -0.1438 0.4053 0.1217
H 0.0006 0.3568 -0.0734
H 0.0067 0.1291 -0.1694

Bonds of each atom but hydrogen, with their lengths:
C1: C2 0.1334, H14 0.1077, H15 0.1077
C2: C1 0.1334, O3 0.1353, H16 0.1081
O3: C2 0.1353, C4 0.1424
C4: O3 0.1424, C5 0.1496, H17 0.1095, H18 0.1093
C5: C4 0.1496, C6 0.1333, C7 0.1506
C6: C5 0.1333, H19 0.1082, H20 0.1081
C7: C5 0.1506, C8 0.1509, H21 0.1091, H22 0.1091
C8: C7 0.1509, C9 0.1395, C13 0.1393
C9: C8 0.1395, C10 0.1390, H23 0.1082
C10: C9 0.1390, C11 0.1391, H24 0.1081
C11: C10 0.1391, C12 0.1390, H25 0.1082
C12: C11 0.1390, C13 0.1393, H26 0.1080
C13: C8 0.1393, C12 0.1393, H27 0.1083

Double bonds: C1=C2, C5=C6
Aromatic bonds: C8:C9, C8:C13, C9:C10, C10:C11, C11:C12, C12:C13

SMILES: C=COCC(=C)Cc1ccccc1